## Computed conformers (isolated molecules, atoms numbered as in the SMILES, hydrogens last, ±0.1 kcal/mol)

### N#Cc1cc(/C=N\O)cc2cccc(/C=N\O)c12

conformer: shape | relative energy (kcal/mol)
- 1: C4-C5-C6-N7 178°; C6-N7-O8-H21 -180°; C13-C14-C15-N16 -51°; C15-N16-O17-H27 -176° | 0.00
- 2: C4-C5-C6-N7 -2°; C6-N7-O8-H21 -180°; C13-C14-C15-N16 53°; C15-N16-O17-H27 176° | 0.18

### N#Cc1cc(/C=N/O)ccn1

- 1: C4-C5-C6-N7 0°; C6-N7-O8-H14 -180° | 0.00
- 2: C4-C5-C6-N7 -180°; C6-N7-O8-H14 -180° | 0.02

### N#Cc1cc(/C=N\c2cc(F)nc(N)n2)co1

- 1: C4-C5-C6-N7 -1°; C6-N7-C8-C9 106°; N12-C13-N14-H21 167° | 0.00
- 2: C4-C5-C6-N7 170°; C6-N7-C8-C9 -101°; N12-C13-N14-H21 -166° | 0.54
- 3: C4-C5-C6-N7 -163°; C6-N7-C8-C9 97°; N12-C13-N14-H21 165° | 0.57

### N#Cc1cc(CC(F)(F)F)ccc1/C(S)=C(/C=O)c1ccsn1

- 1: C4-C5-C6-C7 88°; C5-C6-C7-F8 -60°; C12-C13-C14-S15 -64°; C13-C14-S15-H29 180°; C14-C16-C17-O18 4° | 0.00
- 2: C4-C5-C6-C7 -94°; C5-C6-C7-F8 180°; C12-C13-C14-S15 -64°; C13-C14-S15-H29 180°; C14-C16-C17-O18 3° | 0.11
- 3: C4-C5-C6-C7 87°; C5-C6-C7-F8 -60°; C12-C13-C14-S15 -109°; C13-C14-S15-H29 179°; C14-C16-C17-O18 -5° | 0.45
- 4: C4-C5-C6-C7 89°; C5-C6-C7-F8 -60°; C12-C13-C14-S15 -58°; C13-C14-S15-H29 -27°; C14-C16-C17-O18 173° | 1.98

### N#Cc1cc(CC(F)(F)F)ccc1/C(S)=C(\C=O)c1ccsn1

- 1: C4-C5-C6-C7 -90°; C5-C6-C7-F8 60°; C12-C13-C14-S15 68°; C13-C14-S15-H29 -173°; C14-C16-C17-O18 178° | 0.00
- 2: C4-C5-C6-C7 93°; C5-C6-C7-F8 -179°; C12-C13-C14-S15 66°; C13-C14-S15-H29 -172°; C14-C16-C17-O18 179° | 0.00
- 3: C4-C5-C6-C7 94°; C5-C6-C7-F8 -60°; C12-C13-C14-S15 69°; C13-C14-S15-H29 -173°; C14-C16-C17-O18 178° | 0.01

### N#Cc1cc(CCC[C@@H]2CC[C@@H]3[C@@H]4OCCC[C@@H]4[C@@H]23)c[nH]1

- 1: C4-C5-C6-C7 -63°; C5-C6-C7-C8 176°; C6-C7-C8-C9 -178°; C7-C8-C9-C10 177°; C12 on C13 axial; C19 on C18 axial | 0.00
- 2: C4-C5-C6-C7 87°; C5-C6-C7-C8 -179°; C6-C7-C8-C9 62°; C7-C8-C9-C10 171°; C12 on C13 axial; C19 on C18 axial | 0.10
- 3: C4-C5-C6-C7 -175°; C5-C6-C7-C8 -180°; C6-C7-C8-C9 58°; C7-C8-C9-C10 165°; C12 on C13 axial; C19 on C18 axial | 0.36
- 4: C4-C5-C6-C7 174°; C5-C6-C7-C8 179°; C6-C7-C8-C9 179°; C7-C8-C9-C10 179°; C12 on C13 axial; C19 on C18 axial | 0.39
- 5: C4-C5-C6-C7 -148°; C5-C6-C7-C8 59°; C6-C7-C8-C9 53°; C7-C8-C9-C10 171°; C12 on C13 axial; C19 on C18 axial | 0.71